# Effects of one substituent, calculated (isolated molecules, 298.15 K, machine-learned potential, ±0.5 kcal/mol)

## Bond dissociation enthalpy

substituent	molecule	product	bond dissociation enthalpy (kcal/mol)
propynyl	CC#CCC(CO)c1cccs1	CC#CC[C](CO)c1cccs1 + [H]	86.4
vinyl	C=CCC(CO)c1cccs1	C=CC[C](CO)c1cccs1 + [H]	86.3
methoxycarbonyl	COC(=O)CC(CO)c1cccs1	COC(=O)C[C](CO)c1cccs1 + [H]	83.5
mercapto	OCC(CS)c1cccs1	OC[C](CS)c1cccs1 + [H]	83.5
H	CC(CO)c1cccs1	C[C](CO)c1cccs1 + [H]	84.8
acetamido	CC(=O)NCC(CO)c1cccs1	CC(=O)NC[C](CO)c1cccs1 + [H]	86.7
4-methylphenyl	Cc1ccc(CC(CO)c2cccs2)cc1	Cc1ccc(C[C](CO)c2cccs2)cc1 + [H]	85.4
hydroxy	OCC(CO)c1cccs1	OC[C](CO)c1cccs1 + [H]	85.3

substituent	molecule	product	bond dissociation enthalpy (kcal/mol)
methylsulfonyl	CS(=O)(=O)CCc1cccc(-c2ccccc2)c1	[CH2]S(C)(=O)=O + [CH2]c1cccc(-c2ccccc2)c1	82.5
fluoro	FCCc1cccc(-c2ccccc2)c1	[CH2]F + [CH2]c1cccc(-c2ccccc2)c1	80.1
cyclopropyl	c1ccc(-c2cccc(CCC3CC3)c2)cc1	[CH2]c1cccc(-c2ccccc2)c1 + [CH2]C1CC1	75.0
hydroxy	OCCc1cccc(-c2ccccc2)c1	[CH2]O + [CH2]c1cccc(-c2ccccc2)c1	75.8
acetamido	CC(=O)NCCc1cccc(-c2ccccc2)c1	[CH2]NC(C)=O + [CH2]c1cccc(-c2ccccc2)c1	73.1
tert-butyl	CC(C)(C)CCc1cccc(-c2ccccc2)c1	[CH2]C(C)(C)C + [CH2]c1cccc(-c2ccccc2)c1	77.4
vinyl	C=CCCc1cccc(-c2ccccc2)c1	[CH2]C=C + [CH2]c1cccc(-c2ccccc2)c1	63.0
cyano	N#CCCc1cccc(-c2ccccc2)c1	[CH2]C#N + [CH2]c1cccc(-c2ccccc2)c1	72.0
dimethylamino	CN(C)CCc1cccc(-c2ccccc2)c1	[CH2]N(C)C + [CH2]c1cccc(-c2ccccc2)c1	69.2
isopropyl	CC(C)CCc1cccc(-c2ccccc2)c1	[CH2]C(C)C + [CH2]c1cccc(-c2ccccc2)c1	77.6
formyl	O=CCCc1cccc(-c2ccccc2)c1	[CH2]C=O + [CH2]c1cccc(-c2ccccc2)c1	71.3
mercapto	SCCc1cccc(-c2ccccc2)c1	[CH2]S + [CH2]c1cccc(-c2ccccc2)c1	72.3
methoxy	COCCc1cccc(-c2ccccc2)c1	[CH2]OC + [CH2]c1cccc(-c2ccccc2)c1	74.9
H	CCc1cccc(-c2ccccc2)c1	[CH3] + [CH2]c1cccc(-c2ccccc2)c1	77.6
carboxy	O=C(O)CCc1cccc(-c2ccccc2)c1	[CH2]C(=O)O + [CH2]c1cccc(-c2ccccc2)c1	74.7
amino	NCCc1cccc(-c2ccccc2)c1	[CH2]N + [CH2]c1cccc(-c2ccccc2)c1	71.1
methylthio	CSCCc1cccc(-c2ccccc2)c1	[CH2]SC + [CH2]c1cccc(-c2ccccc2)c1	70.7
chloro	ClCCc1cccc(-c2ccccc2)c1	[CH2]Cl + [CH2]c1cccc(-c2ccccc2)c1	76.9
acetyl	CC(=O)CCc1cccc(-c2ccccc2)c1	[CH2]C(C)=O + [CH2]c1cccc(-c2ccccc2)c1	73.0
trifluoromethyl	FC(F)(F)CCc1cccc(-c2ccccc2)c1	[CH2]C(F)(F)F + [CH2]c1cccc(-c2ccccc2)c1	81.1

## Loss of hydrogen from the alcohol

substituent	molecule	product	reaction enthalpy (kcal/mol)
methylthio	C=CC(O)SC	C=CC(=O)SC + [H][H]	6.5
cyclopropyl	C=CC(O)C1CC1	C=CC(=O)C1CC1 + [H][H]	10.7
difluoromethyl	C=CC(O)C(F)F	C=CC(=O)C(F)F + [H][H]	19.7
4-pyridyl	C=CC(O)c1ccncc1	C=CC(=O)c1ccncc1 + [H][H]	13.7
acetoxy	C=CC(O)OC(C)=O	C=CC(=O)OC(C)=O + [H][H]	13.7
propargyl	C#CCC(O)C=C	C#CCC(=O)C=C + [H][H]	15.5
carboxymethyl	C=CC(O)CC(=O)O	C=CC(=O)CC(=O)O + [H][H]	16.2
4-chlorophenyl	C=CC(O)c1ccc(Cl)cc1	C=CC(=O)c1ccc(Cl)cc1 + [H][H]	12.2
vinyl	C=CC(O)C=C	C=CC(=O)C=C + [H][H]	12.0
carboxy	C=CC(O)C(=O)O	C=CC(=O)C(=O)O + [H][H]	18.0
methoxycarbonyl	C=CC(O)C(=O)OC	C=CC(=O)C(=O)OC + [H][H]	20.5
fluoro	C=CC(O)F	C=CC(=O)F + [H][H]	6.1
isopropenyl	C=CC(O)C(=C)C	C=CC(=O)C(=C)C + [H][H]	12.0
acetyl	C=CC(O)C(C)=O	C=CC(=O)C(C)=O + [H][H]	18.2
chloro	C=CC(O)Cl	C=CC(=O)Cl + [H][H]	9.4
aminomethyl	C=CC(O)CN	C=CC(=O)CN + [H][H]	15.0
propynyl	C=CC(O)C#CC	C=CC(=O)C#CC + [H][H]	11.7
silyl	C=CC(O)[SiH3]	C=CC(=O)[SiH3] + [H][H]	17.1
fluoromethyl	C=CC(O)CF	C=CC(=O)CF + [H][H]	16.6
phenyl	C=CC(O)c1ccccc1	C=CC(=O)c1ccccc1 + [H][H]	11.9